Calculated positions (Å), relaxed molecules. Atoms in the order of the SMILES, hydrogens last

C#CCC(=O)C[C@@H](O)C#N

atom x y z
C1 -0.930 -2.467 -2.135
C2 -0.778 -1.279 -2.010
C3 -0.571 0.154 -1.837
C4 0.252 0.510 -0.610
O5 1.031 1.438 -0.645
C6 0.040 -0.311 0.640
C7 0.586 0.371 1.892
O8 1.967 0.603 1.830
C9 -0.176 1.615 2.156
N10 -0.802 2.568 2.343
H11 -1.066 -3.513 -2.257
H12 -1.537 0.653 -1.717
H13 -0.082 0.593 -2.705
H14 -1.022 -0.540 0.751
H15 0.554 -1.265 0.503
H16 0.423 -0.285 2.747
H17 2.111 1.156 1.051

COc1ccc(/C=C\[C@@H](O)S)cc1

atom x y z
C1 -0.760 3.705 2.010
O2 0.138 3.548 0.928
C3 0.379 2.280 0.507
C4 1.260 2.154 -0.569
C5 1.566 0.902 -1.067
C6 0.995 -0.259 -0.526
C7 1.344 -1.561 -1.108
C8 0.558 -2.635 -1.251
C9 -0.897 -2.732 -0.915
O10 -1.637 -3.328 -1.953
S11 -1.045 -3.675 0.647
C12 0.139 -0.116 0.565
C13 -0.174 1.141 1.083
H14 -1.745 3.308 1.763
H15 -0.832 4.773 2.185
H16 -0.383 3.214 2.909
H17 1.692 3.049 -0.994
H18 2.252 0.816 -1.899
H19 2.355 -1.638 -1.495
H20 0.976 -3.528 -1.704
H21 -1.332 -1.746 -0.770
H22 -1.366 -4.248 -2.017
H23 -2.382 -3.637 0.691
H24 -0.265 -0.993 1.049
H25 -0.834 1.208 1.933

CN(C)c1cccnc1C1CC1

atom x y z
C1 -1.075 -1.126 -1.631
N2 -1.347 0.090 -0.870
C3 -2.250 0.954 -1.601
C4 -0.173 0.712 -0.380
C5 0.297 1.929 -0.863
C6 1.470 2.466 -0.345
C7 2.144 1.755 0.632
N8 1.692 0.602 1.133
C9 0.552 0.095 0.664
C10 0.062 -1.152 1.299
C11 0.572 -1.527 2.664
C12 1.029 -2.304 1.471
H13 -2.009 -1.665 -1.789
H14 -0.388 -1.768 -1.087
H15 -0.634 -0.896 -2.610
H16 -3.183 0.416 -1.766
H17 -1.859 1.256 -2.583
H18 -2.465 1.847 -1.018
H19 -0.238 2.452 -1.641
H20 1.856 3.409 -0.703
H21 3.071 2.126 1.050
H22 -0.963 -1.401 1.075
H23 1.281 -0.846 3.106
H24 -0.133 -1.993 3.335
H25 0.650 -3.304 1.328
H26 2.037 -2.124 1.130

O=C(Cc1ccccc1)NO

atom x y z
O1 3.340 -0.904 -0.421
C2 2.216 -0.488 -0.170
C3 1.130 -0.347 -1.215
C4 -0.234 -0.011 -0.679
C5 -1.092 -1.024 -0.249
C6 -2.337 -0.720 0.287
C7 -2.742 0.606 0.399
C8 -1.896 1.623 -0.029
C9 -0.650 1.315 -0.563
N10 1.918 -0.063 1.078
O11 2.875 -0.338 2.048
H12 1.473 0.417 -1.913
H13 1.116 -1.290 -1.760
H14 -0.781 -2.058 -0.339
H15 -2.991 -1.516 0.613
H16 -3.711 0.844 0.815
H17 -2.205 2.655 0.052
H18 0.008 2.109 -0.892
H19 0.980 -0.085 1.441
H20 3.584 -0.723 1.497

C1COO[C@@H]2CCC[C@@H]2C1

atom x y z
C1 1.786 -0.802 1.329
C2 1.432 0.297 2.310
O3 0.991 1.493 1.687
O4 -0.354 1.238 1.198
C5 -0.262 1.079 -0.209
C6 -1.675 1.221 -0.769
C7 -1.652 0.353 -2.023
C8 -0.880 -0.876 -1.551
C9 0.249 -0.315 -0.668
C10 0.615 -1.264 0.467
H11 2.604 -0.462 0.689
H12 2.166 -1.645 1.911
H13 2.311 0.615 2.871
H14 0.668 -0.036 3.015
H15 0.386 1.870 -0.587
H16 -1.948 2.259 -0.943
H17 -2.377 0.803 -0.043
H18 -1.104 0.861 -2.820
H19 -2.646 0.121 -2.399
H20 -0.505 -1.498 -2.363
H21 -1.538 -1.498 -0.938
H22 1.139 -0.162 -1.284
H23 -0.262 -1.425 1.098
H24 0.859 -2.231 0.020

CC(=O)O[C@H]1C=C[C@H](S(C)(=O)=O)C=C1

atom x y z
C1 1.254 -4.210 -1.164
C2 1.450 -2.854 -0.557
O3 2.509 -2.364 -0.261
O4 0.267 -2.227 -0.389
C5 0.343 -0.898 0.186
C6 0.706 0.095 -0.870
C7 -0.029 1.175 -1.140
C8 -1.290 1.492 -0.408
S9 -1.157 3.091 0.420
C10 0.131 2.864 1.607
O11 -2.386 3.308 1.126
O12 -0.708 4.041 -0.555
C13 -1.723 0.438 0.555
C14 -0.985 -0.641 0.815
H15 0.532 -4.777 -0.581
H16 2.205 -4.729 -1.200
H17 0.853 -4.098 -2.170
H18 1.129 -0.928 0.944
H19 1.618 -0.099 -1.417
H20 0.279 1.876 -1.903
H21 -2.096 1.718 -1.115
H22 1.055 2.620 1.091
H23 -0.159 2.084 2.305
H24 0.219 3.820 2.118
H25 -2.673 0.589 1.049
H26 -1.339 -1.390 1.512

CO/C=C\C=C/C(F)F

atom x y z
C1 0.589 -0.978 3.254
O2 0.008 -0.672 1.995
C3 0.820 0.009 1.160
C4 0.476 0.293 -0.106
C5 -0.783 -0.125 -0.689
C6 -1.215 0.129 -1.934
C7 -0.467 0.907 -2.950
F8 -0.201 0.129 -4.038
F9 -1.234 1.941 -3.402
H10 -0.184 -1.460 3.844
H11 1.432 -1.659 3.134
H12 0.920 -0.070 3.758
H13 1.772 0.326 1.573
H14 1.194 0.856 -0.681
H15 -1.427 -0.705 -0.042
H16 -2.175 -0.243 -2.268
H17 0.475 1.324 -2.605

CC(=O)NCC(=C=O)C(C)(C)C

atom x y z
C1 -1.312 2.149 2.783
C2 -1.191 0.783 2.155
O3 -0.719 -0.164 2.762
N4 -1.625 0.687 0.871
C5 -1.529 -0.541 0.102
C6 -0.593 -0.449 -1.080
C7 -1.140 -0.253 -2.261
O8 -1.638 -0.081 -3.302
C9 0.920 -0.617 -0.959
C10 1.579 -0.389 -2.317
C11 1.489 0.384 0.049
C12 1.234 -2.038 -0.484
H13 -0.313 2.502 3.025
H14 -1.867 2.053 3.712
H15 -1.805 2.875 2.140
H16 -1.943 1.518 0.406
H17 -1.179 -1.300 0.800
H18 -2.525 -0.833 -0.232
H19 2.657 -0.528 -2.232
H20 1.399 0.625 -2.678
H21 1.209 -1.093 -3.064
H22 2.574 0.284 0.084
H23 1.104 0.198 1.051
H24 1.248 1.407 -0.239
H25 0.784 -2.240 0.488
H26 0.867 -2.775 -1.198
H27 2.312 -2.163 -0.380